**Electron affinities of radicals, computed (isolated molecules, 298.15 K, ±0.5 kcal/mol)**

radical,anion,electron affinity (kcal/mol)
C#CCNC(=O)OCNC([CH2])=O,C#CCNC(=O)OCNC([CH2-])=O,44.7
O=C(O)[C](CO)CCCO,O=C(O)[C-](CO)CCCO,48.4
CCN1CC([N+](=O)[O-])[CH]C1=O,CCN1CC([N+](=O)[O-])[CH-]C1=O,55.1
[O]CCCC(CO)C(=O)O,O=C(O)C(CO)CCC[O-],65.7
C#CCNC(=O)OC[N]C(C)=O,C#CCNC(=O)OC[N-]C(C)=O,72.3
C#CC[N]C(=O)OCNC(C)=O,C#CC[N-]C(=O)OCNC(C)=O,76.7
[C]#CCNC(=O)OCNC(C)=O,[C-]#CCNC(=O)OCNC(C)=O,80.6
[C]#CCC(=C=O)Cc1ccc(C#N)cc1,[C-]#CCC(=C=O)Cc1ccc(C#N)cc1,83.0
[O]C(=O)C(CO)CCCO,O=C([O-])C(CO)CCCO,100.8